# Proton affinities, computed (gas phase, 298.15 K, from a machine-learned potential, ±0.02 eV)

## CC(C)(C=O)CC#N

| ion formed | atom | proton affinity (eV) |
| --- | --- | --- |
| CC(C)(C=O)CC#[NH+] | N | 8.208 |
| CC(C)(C=[OH+])CC#N | O | 7.861 |

## CC(C)(C=O)CC(=O)O

| ion formed | atom | proton affinity (eV) |
| --- | --- | --- |
| CC(C)(C=O)CC(O)=[OH+] | O | 8.983 |

## CC(C)(C=O)CC=O

| ion formed | atom | proton affinity (eV) |
| --- | --- | --- |
| CC(C)(C=[OH+])CC=O | O | 8.877 |

## CC(C)(C=O)CCN

| ion formed | atom | proton affinity (eV) |
| --- | --- | --- |
| CC(C)(C=O)CC[NH3+] | N | 9.976 |

## CC(C)(C=O)CCO

| ion formed | atom | proton affinity (eV) |
| --- | --- | --- |
| CC(C)(C=[OH+])CCO | O | 9.108 |

## CC(C)(C=O)CCl

| ion formed | atom | proton affinity (eV) |
| --- | --- | --- |
| CC(C)(C=[OH+])CCl | O | 8.322 |